# Calculated vibrations (isolated molecules, harmonic)

## CC(=O)C(C)(C)OC(=O)/C(=N/O)c1ccc(N(C)/C=N/O)c(Cl)c1, C15H18ClN3O5

Harmonic vibrations (cm^-1): 8, 21, 30, 42, 54, 61, 77, 91, 99, 128, 141, 161, 169, 174, 185, 188, 203, 204, 217, 236, 240, 253, 266, 292, 296, 315, 338, 346, 353, 371, 402, 412, 438, 452, 468, 477, 488, 504, 534, 561, 574, 609, 615, 641, 686, 700, 745, 764, 798, 821, 848, 872, 881, 915, 945, 958, 962, 973, 979, 994, 1013, 1018, 1026, 1053, 1079, 1084, 1151, 1157, 1168, 1177, 1195, 1238, 1246, 1275, 1292, 1294, 1311, 1336, 1355, 1367, 1391, 1396, 1403, 1418, 1437, 1447, 1475, 1481, 1483, 1487, 1488, 1493, 1505, 1514, 1520, 1545, 1598, 1648, 1670, 1695, 1766, 1778, 3032, 3050, 3055, 3060, 3120, 3133, 3135, 3141, 3146, 3154, 3160, 3164, 3174, 3193, 3213, 3226, 3823, 3856
Zero-point energy: 202.8 kcal/mol
Entropy at 298.15 K (vibrations below 60 cm^-1 counted as 60): 711.4 J/(mol K)
Rotational constants (GHz): 0.390, 0.095, 0.084

## CC(=O)C(C)(C)OC(=O)/C(=N/O)c1ccc(N(C)/C=N\O)c(Cl)c1, C15H18ClN3O5

Harmonic vibrations (cm^-1): 7, 25, 29, 35, 40, 55, 80, 100, 120, 144, 152, 162, 175, 182, 188, 192, 212, 225, 232, 242, 254, 274, 283, 286, 305, 338, 356, 359, 379, 396, 412, 419, 444, 457, 466, 474, 515, 530, 563, 577, 579, 603, 624, 666, 690, 702, 746, 788, 795, 843, 848, 876, 895, 904, 920, 931, 950, 961, 979, 982, 988, 1006, 1021, 1053, 1078, 1079, 1151, 1156, 1173, 1188, 1215, 1234, 1247, 1264, 1296, 1299, 1322, 1344, 1364, 1372, 1393, 1396, 1403, 1410, 1421, 1445, 1465, 1468, 1484, 1487, 1498, 1504, 1506, 1525, 1529, 1540, 1599, 1648, 1675, 1714, 1768, 1781, 3018, 3048, 3048, 3056, 3118, 3121, 3128, 3133, 3146, 3157, 3167, 3184, 3186, 3198, 3218, 3239, 3830, 3847
Zero-point energy: 203.5 kcal/mol
Entropy at 298.15 K (vibrations below 60 cm^-1 counted as 60): 698.7 J/(mol K)
Rotational constants (GHz): 0.476, 0.097, 0.085